Molecules in contact, calculated (gas phase, best geometry found, against the relaxed molecules far apart, machine-learned potential, ±0.004 eV)

| pair | energy gained on contact (eV) | closest contact |
| --- | --- | --- |
| CN(C)C with CCCC | 0.122 | H···H 2.48 Å |
| C=C[C@@H]1C[C@@H]1O with F | 0.426 | O···H 1.67 Å |